Reaction enthalpies from bond strengths (computed, gas phase, 298.15 K, bond dissociation enthalpies in kJ/mol, from a machine-learned potential, ±2 kJ/mol)

NC(=O)c1cccc(OCCl)c1 + chlorine, ClCl → ClCOc1cccc(Cl)c1 + NC(=O)Cl; broken C-C in NC(=O)c1cccc(OCCl)c1 422, Cl-Cl in chlorine, ClCl 242; formed C-Cl in ClCOc1cccc(Cl)c1 404, C-Cl in NC(=O)Cl 353; ΔH 664 - 757 = -93 kJ/mol